## Computed bond strengths (isolated molecules, 298.15 K, ±2 kJ/mol)

### CN(C)CCCP(C)(C)=O

bond: radicals formed | bond dissociation enthalpy (kJ/mol)
- C-N: [CH3] + C[N]CCCP(C)(C)=O | 325.9
- C-N: C[N]C + [CH2]CCP(C)(C)=O | 335.5
- C-C: [CH2]N(C)C + [CH2]CP(C)(C)=O | 338.4
- C-P: CN(C)CCC[P](C)=O + [CH3] | 356.3
- C-P: [CH2]CCN(C)C + C[P](C)=O | 358.5
- C-C: [CH2]CN(C)C + [CH2]P(C)(C)=O | 376.3
- C-H: CN(C)[CH]CCP(C)(C)=O + [H] | 382.1
- C-H: [CH2]N(C)CCCP(C)(C)=O + [H] | 385.6
- C-H: CN(C)CC[CH]P(C)(C)=O + [H] | 404.5
- C-H: CN(C)C[CH]CP(C)(C)=O + [H] | 405.9
- C-H: [CH2]P(C)(=O)CCCN(C)C + [H] | 430.1

### C=CC(C=C)OC=CC1CC1

- C-O: C=C[CH]C=C + [O]C=CC1CC1 | 142.9
- C-H: C=C[C](C=C)OC=CC1CC1 + [H] | 320.4
- C-C: [CH]=C + C=C[CH]OC=CC1CC1 | 347.3
- C-H: C=CC(C=C)OC=C[C]1CC1 + [H] | 398.1
- C-O: C=CC([O])C=C + [CH]=CC1CC1 | 420.5
- C-H: C=CC(C=C)OC=[C]C1CC1 + [H] | 452.0
- C-H: C=CC(C=C)OC=CC1[CH]C1 + [H] | 455.3
- C-H: C=CC(C=C)O[C]=CC1CC1 + [H] | 457.0
- C-H: C=[C]C(C=C)OC=CC1CC1 + [H] | 461.1
- C-H: [CH]=CC(C=C)OC=CC1CC1 + [H] | 466.9
- C-C: [CH]=COC(C=C)C=C + [CH]1CC1 | 467.8